# Geometry (computed, isolated molecules, Å, at the energy minimum)

24
C8H14O2
H 0.987 1.654 1.300
C -0.180 -0.419 -0.981
H 1.389 1.692 -0.411
H 2.267 0.629 0.680
H -1.980 0.392 1.685
H 0.764 1.098 -2.211
H -1.508 1.281 -4.768
C 0.174 0.189 -2.300
H -0.895 -1.232 -1.031
C -1.039 0.509 -3.134
H 1.672 -1.905 1.720
H 1.522 -0.475 2.744
C 1.282 1.038 0.450
C -1.138 0.050 2.284
C 0.973 -1.309 2.306
C -0.189 -0.810 1.449
O -0.687 1.124 -4.285
H 0.779 -0.499 -2.898
H -1.525 -0.521 3.128
O -2.182 0.258 -2.860
H -0.750 -1.678 1.098
H -0.628 0.926 2.688
H 0.602 -1.925 3.125
C 0.290 -0.067 0.221
SMILES: C/C(=C\CC(=O)O)C(C)C

12
C3H3N3O3
C 0.752 0.377 -0.621
O 2.278 1.990 -0.211
N 1.883 1.174 -1.031
N -1.959 -0.954 1.140
H -2.413 -1.813 0.876
C -0.921 -0.605 0.309
O 2.344 0.973 -2.140
O 0.308 -0.530 -1.478
H -1.744 -0.914 2.121
N -0.775 -1.176 -0.867
H 0.196 1.062 1.373
C 0.050 0.415 0.530
SMILES: Nc1cc([N+](=O)[O-])on1

27
C13H12F2
C 0.050 -2.079 2.786
F -0.932 -2.211 3.718
H -0.914 -3.353 1.446
H -2.443 -1.347 1.802
H 0.493 -1.089 2.898
C -1.616 -1.368 1.105
C 0.007 0.912 -1.130
C 1.115 2.842 -0.184
H 1.431 -2.948 0.536
C 0.580 -1.467 -0.672
C -1.621 -0.558 0.046
C 0.998 3.515 -1.397
C -0.528 -0.502 -0.982
H 1.381 4.520 -1.499
H 0.291 3.403 -3.421
F 1.000 -3.004 3.087
H -0.957 -0.773 -1.953
H -2.455 0.117 -0.103
C 0.593 -2.280 0.383
H 0.716 1.027 0.891
H 1.590 3.325 0.658
C 0.623 1.549 -0.053
H 1.411 -1.481 -1.366
C -0.106 1.592 -2.339
C 0.386 2.888 -2.475
H -0.583 1.106 -3.181
C -0.509 -2.336 1.400
SMILES: FC(F)[C@@H]1C=C[C@H](c2ccccc2)C=C1

27
C13H12F2
C 1.260 0.373 -0.754
C 0.117 1.428 2.443
H -0.157 -1.858 -2.595
C -0.022 -0.863 1.737
C 0.060 0.927 -0.041
H -2.256 -0.482 -2.229
H 0.161 1.757 4.563
C -0.073 -0.280 -3.957
F -1.205 -0.677 -4.596
H 0.004 0.804 -4.043
C -0.085 -0.767 -2.520
H 0.176 2.482 2.201
H -0.088 -2.326 3.300
H -0.072 -1.595 0.940
C 0.109 1.020 3.774
H 2.112 -0.764 -2.291
C -0.031 -1.273 3.063
C -1.291 -0.229 -1.809
H 0.131 2.020 -0.043
H -2.136 0.882 -0.254
C 1.200 -0.390 -1.845
H 2.225 0.602 -0.317
H 0.029 -0.650 5.119
C 0.035 -0.331 4.087
F 0.971 -0.835 -4.630
C 0.052 0.493 1.414
C -1.222 0.534 -0.719
SMILES: FC(F)[C@@H]1C=C[C@@H](c2ccccc2)C=C1

32
C10H21N
C 0.276 -1.350 -2.574
H 0.210 -2.056 -0.559
H -0.286 0.891 -1.098
H -2.006 3.073 1.364
H 1.309 0.742 2.312
C -1.103 -1.860 -2.969
H -0.248 2.981 1.528
H 2.169 0.143 -1.307
C 0.451 -1.118 -1.076
C -1.126 2.504 1.068
N -1.305 1.122 1.475
H -0.488 -0.754 1.449
C 1.899 -0.761 -0.749
C 1.162 0.580 1.243
C 2.104 -0.510 0.739
C -1.427 1.041 2.917
H -1.348 -2.773 -2.424
H -1.608 0.009 3.214
H 1.403 1.519 0.737
H -2.277 1.643 3.238
H 3.141 -0.234 0.938
H -1.880 -1.127 -2.757
H 2.563 -1.556 -1.097
H 1.032 -2.068 -2.902
H -0.539 1.407 3.454
H -1.030 2.574 -0.012
H -1.530 -0.295 -0.715
C -0.486 -0.033 -0.544
H -1.147 -2.086 -4.034
H 0.490 -0.415 -3.101
C -0.292 0.202 0.950
H 1.912 -1.435 1.292
SMILES: CC[C@H]1CCC[C@@H](N(C)C)C1

33
C15H15N3
H -1.448 -5.762 0.307
C 0.462 2.890 0.645
C 0.630 0.257 -2.076
C 0.732 1.456 -1.385
H 1.100 2.332 -1.901
N -0.075 -2.149 -1.838
H 0.772 6.333 2.424
H -1.405 2.720 1.690
C 1.570 3.713 0.424
H -0.450 0.555 1.685
C 0.688 5.374 1.933
C -0.169 0.478 0.643
H -1.200 4.892 2.834
H -0.016 -4.899 0.895
C -0.558 -4.868 -1.937
H -0.690 -4.289 -2.844
C -0.417 4.562 2.165
H -1.163 -5.771 -1.985
C -1.017 -4.777 0.466
C -0.528 3.333 1.526
C -0.266 -0.712 -0.057
N -1.000 -4.077 -0.801
H -1.101 -2.234 1.192
C 0.340 1.585 -0.040
H 0.925 0.179 -3.112
C 1.681 4.944 1.060
H 2.358 3.376 -0.235
H 0.497 -5.145 -1.856
C -0.577 -2.774 -0.802
H -1.650 -4.262 1.186
N -0.696 -1.977 0.313
C 0.122 -0.847 -1.399
H 2.549 5.563 0.880
SMILES: CN(C)c1nc2ccc(-c3ccccc3)cc2[nH]1